## Computed isomers of C9H14F4 (isolated molecules, 298.15 K, ±0.01 eV)

isomer,enthalpy above the lowest of these (eV)
F[C@@H]1CCCC[C@H](CC(F)(F)F)C1,0.000
F[C@@H]1CCCC[C@@H](CC(F)(F)F)C1,0.005